Computed conformers of N#C[C@@](N)(S)C[N+](=O)[O-] (isolated molecules, atoms numbered as in the SMILES, hydrogens last, ±0.4 kJ/mol)

conformer: shape | ΔE (kJ/mol)
1: C2-C3-N4-H10 -62°; C2-C3-S5-H12 37°; C2-C3-C6-N7 59°; C3-C6-N7-O8 18°; hydrogen bond N4-H···O8 2.17 Å | 0.0
2: C2-C3-N4-H10 -180°; C2-C3-S5-H12 -176°; C2-C3-C6-N7 -171°; C3-C6-N7-O8 -29°; hydrogen bond N4-H···O8 2.18 Å | 1.0
3: C2-C3-N4-H10 -176°; C2-C3-S5-H12 -58°; C2-C3-C6-N7 -170°; C3-C6-N7-O8 122°; hydrogen bond N4-H···O9 2.18 Å | 6.5
4: C2-C3-N4-H10 -57°; C2-C3-S5-H12 173°; C2-C3-C6-N7 168°; C3-C6-N7-O8 73° | 6.8
5: C2-C3-N4-H10 -55°; C2-C3-S5-H12 -71°; C2-C3-C6-N7 -175°; C3-C6-N7-O8 110° | 10.4